Enthalpies of isomers, computed (isolated molecules, 298.15 K)

**C14H15N3O (±0.8 kcal/mol)**

isomer,enthalpy above the lowest of these (kcal/mol)
O=C(N[C@H]1CCNC1)c1cccc2ccncc12,12.4
Nc1ccc(NC(=O)NCc2ccccc2)cc1,0.0
c1ccc(OCc2nnc3c(n2)CCCC3)cc1,44.1

**C10H10N2O4 (±0.3 kcal/mol)**

isomer,enthalpy above the lowest of these (kcal/mol)
COC(=O)/C=N/OC(=O)Cc1ccncc1,0.0
COC(=O)/C=N\OC(=O)Cc1ccncc1,2.1